## Conformers (calculated, gas phase, atoms numbered as in the SMILES, hydrogens last, machine-learned potential, ±0.4 kJ/mol)

### CS(=O)(=O)[C@H]1C(=O)N[C@H]1c1ccc(N)cc1

conformer,shape,energy above the lowest (kJ/mol)
1,C1-S2-C5-C6 71°; N8-C9-C10-C11 19°; C12-C13-N14-H25 26°,0.00
2,C1-S2-C5-C6 71°; N8-C9-C10-C11 21°; C12-C13-N14-H25 -157°,1.53
3,C1-S2-C5-C6 -40°; N8-C9-C10-C11 -174°; C12-C13-N14-H25 -26°,5.71
4,C1-S2-C5-C6 -161°; N8-C9-C10-C11 -152°; C12-C13-N14-H25 158°,8.91
5,C1-S2-C5-C6 -161°; N8-C9-C10-C11 -152°; C12-C13-N14-H25 -158°,8.94

### CS(=O)(=O)[C@H]1C(=O)N[C@@H]1c1ccc(N)cc1

conformer,shape,energy above the lowest (kJ/mol)
1,C1-S2-C5-C6 68°; N8-C9-C10-C11 -21°; C12-C13-N14-H25 26°,0.00
2,C1-S2-C5-C6 66°; N8-C9-C10-C11 153°; C12-C13-N14-H25 -25°,0.06
3,C1-S2-C5-C6 -28°; N8-C9-C10-C11 -33°; C12-C13-N14-H25 -158°,10.87
4,C1-S2-C5-C6 -168°; N8-C9-C10-C11 -42°; C12-C13-N14-H25 157°,15.97
5,C1-S2-C5-C6 -170°; N8-C9-C10-C11 -41°; C12-C13-N14-H25 -26°,16.15